## Bonds broken and formed, calculated (isolated molecules, 298.15 K, bond dissociation enthalpies in kJ/mol, from a machine-learned potential, ±1.8 kJ/mol)

O=C(O)C=NO + N → NN=CC(=O)O + O: ΔH -72 kJ/mol
  broken: N-O in O=C(O)C=NO 267, N-H in N 449
  formed: N-N in NN=CC(=O)O 292, O-H in O 496